# Computed vibrations (isolated molecules, harmonic)

## C(=C/[C@@H]1CCCNCN1)/[C@H]1C[C@@H]2CCCCCC[C@H]2CN1, C18H33N3

Frequencies (harmonic, cm-1): 18, 34, 39, 62, 77, 110, 112, 137, 176, 180, 205, 214, 252, 264, 281, 296, 315, 332, 353, 362, 370, 390, 402, 426, 446, 467, 488, 517, 542, 560, 572, 578, 656, 692, 706, 727, 736, 755, 781, 789, 799, 824, 860, 875, 884, 890, 903, 913, 927, 948, 961, 972, 976, 987, 994, 1018, 1036, 1052, 1060, 1072, 1074, 1087, 1095, 1100, 1120, 1123, 1134, 1141, 1145, 1149, 1160, 1170, 1185, 1190, 1217, 1222, 1234, 1243, 1250, 1262, 1272, 1277, 1290, 1296, 1298, 1306, 1319, 1322, 1324, 1342, 1347, 1350, 1364, 1373, 1380, 1382, 1388, 1393, 1394, 1396, 1397, 1399, 1408, 1411, 1414, 1421, 1439, 1476, 1481, 1481, 1485, 1489, 1495, 1496, 1497, 1500, 1504, 1505, 1510, 1513, 1526, 1530, 1687, 2926, 2986, 3003, 3008, 3012, 3020, 3021, 3022, 3026, 3026, 3033, 3035, 3036, 3039, 3041, 3042, 3046, 3055, 3057, 3066, 3066, 3068, 3070, 3075, 3076, 3082, 3097, 3100, 3127, 3154, 3468, 3501, 3537
Zero-point energy: 1319 kJ/mol
Entropy at 298.15 K (vibrations below 60 cm^-1 counted as 60): 601.7 J/(mol K)
Rotational constants (GHz): 0.855, 0.116, 0.112

## N#CC(C#N)CCN, C5H7N3

Frequencies (harmonic, cm-1): 54, 119, 141, 156, 221, 253, 302, 361, 451, 529, 561, 579, 766, 850, 914, 965, 980, 1043, 1087, 1113, 1172, 1242, 1314, 1330, 1366, 1388, 1430, 1491, 1519, 1665, 2301, 2303, 3019, 3059, 3072, 3089, 3118, 3516, 3603
Zero-point energy: 314 kJ/mol
Entropy at 298.15 K (vibrations below 60 cm^-1 counted as 60): 382.4 J/(mol K)
Rotational constants (GHz): 2.718, 1.470, 1.077

## C=C[C@H]1CCC(=O)O1, C6H8O2

Frequencies (harmonic, cm-1): 88, 108, 164, 292, 352, 492, 529, 560, 614, 677, 775, 814, 863, 900, 960, 985, 1010, 1019, 1048, 1072, 1128, 1176, 1189, 1235, 1304, 1317, 1323, 1360, 1394, 1453, 1470, 1505, 1695, 1853, 3073, 3079, 3088, 3134, 3153, 3154, 3164, 3253
Zero-point energy: 346 kJ/mol
Entropy at 298.15 K (vibrations below 60 cm^-1 counted as 60): 352.7 J/(mol K)
Rotational constants (GHz): 3.321, 1.895, 1.506

## N#C/C=C/[C@H]1C[C@H]1[C@@H]1CO1, C8H9NO

Frequencies (harmonic, cm-1): 52, 61, 113, 117, 180, 248, 309, 335, 361, 471, 522, 552, 581, 775, 832, 853, 856, 876, 922, 958, 975, 988, 1012, 1069, 1072, 1096, 1128, 1141, 1169, 1183, 1197, 1233, 1279, 1305, 1328, 1400, 1424, 1457, 1501, 1537, 1687, 2275, 3115, 3126, 3156, 3163, 3171, 3180, 3192, 3208, 3247
Zero-point energy: 401 kJ/mol
Entropy at 298.15 K (vibrations below 60 cm^-1 counted as 60): 411.4 J/(mol K)
Rotational constants (GHz): 2.612, 0.659, 0.566

## N#C/C=C/[C@H]1C[C@@H]1[C@@H]1CO1, C8H9NO

Frequencies (harmonic, cm-1): 47, 70, 94, 124, 186, 202, 280, 306, 427, 497, 512, 581, 605, 752, 816, 848, 870, 903, 910, 944, 983, 1007, 1031, 1076, 1091, 1105, 1110, 1127, 1149, 1169, 1180, 1231, 1286, 1302, 1334, 1353, 1426, 1451, 1506, 1530, 1686, 2275, 3116, 3134, 3152, 3162, 3166, 3173, 3199, 3214, 3245
Zero-point energy: 400 kJ/mol
Entropy at 298.15 K (vibrations below 60 cm^-1 counted as 60): 410.5 J/(mol K)
Rotational constants (GHz): 6.182, 0.491, 0.486

## Cc1cc2c[nH]c(S(=O)(=O)c3cnc4ccccc4n3)c2cn1, C16H12N4O2S

Frequencies (harmonic, cm-1): 15, 21, 34, 74, 99, 106, 133, 151, 177, 193, 219, 261, 267, 286, 302, 328, 367, 384, 420, 436, 454, 477, 492, 524, 530, 536, 547, 592, 610, 618, 626, 629, 670, 682, 690, 755, 777, 778, 783, 786, 809, 824, 862, 886, 891, 934, 950, 957, 979, 986, 1009, 1028, 1029, 1035, 1068, 1118, 1136, 1147, 1157, 1177, 1196, 1227, 1256, 1271, 1273, 1294, 1297, 1345, 1362, 1381, 1387, 1400, 1414, 1424, 1441, 1480, 1483, 1496, 1498, 1505, 1529, 1547, 1572, 1584, 1607, 1659, 1672, 3045, 3116, 3134, 3172, 3191, 3191, 3201, 3207, 3211, 3216, 3272, 3624
Zero-point energy: 682 kJ/mol
Entropy at 298.15 K (vibrations below 60 cm^-1 counted as 60): 573.4 J/(mol K)
Rotational constants (GHz): 0.398, 0.153, 0.140